Conformers of C[Si](C)(CNC(=O)Nc1conn1)n1cnnn1 (computed, isolated molecules, atoms numbered as in the SMILES, hydrogens last, ±0.1 kcal/mol)

conformer: shape | ΔE (kcal/mol)
1: C1-Si2-C4-N5 -179°; Si2-C4-N5-C6 88°; C4-N5-C6-O7 12°; N5-C6-N8-C9 -177°; C6-N8-C9-C10 -2°; hydrogen bond N5-H···N18 2.27 Å | 0.00
2: C1-Si2-C4-N5 127°; Si2-C4-N5-C6 58°; C4-N5-C6-O7 14°; N5-C6-N8-C9 -180°; C6-N8-C9-C10 1° | 0.32
3: C1-Si2-C4-N5 71°; Si2-C4-N5-C6 -80°; C4-N5-C6-O7 -9°; N5-C6-N8-C9 176°; C6-N8-C9-C10 3° | 0.87
4: C1-Si2-C4-N5 175°; Si2-C4-N5-C6 147°; C4-N5-C6-O7 -7°; N5-C6-N8-C9 14°; C6-N8-C9-C10 -5°; hydrogen bond N5-H···N18 2.30 Å | 3.07
5: C1-Si2-C4-N5 -48°; Si2-C4-N5-C6 88°; C4-N5-C6-O7 10°; N5-C6-N8-C9 -5°; C6-N8-C9-C10 -20°; hydrogen bond N5-H···N18 2.23 Å | 3.13